A relaxed molecule, computed positions (Å). Atoms in the order of the SMILES, hydrogens last

## CC(=N)CN(C)C

atom x y z
C1 0.313 -2.107 1.738
C2 -0.422 -0.998 1.052
N3 -1.490 -0.524 1.555
C4 0.176 -0.526 -0.259
N5 -0.363 0.742 -0.703
C6 0.223 1.841 0.048
C7 -0.152 0.935 -2.126
H8 0.444 -2.955 1.063
H9 1.311 -1.776 2.031
H10 -0.235 -2.426 2.618
H11 -1.837 0.210 0.933
H12 -0.045 -1.287 -1.012
H13 1.275 -0.495 -0.165
H14 1.308 1.920 -0.122
H15 0.048 1.700 1.112
H16 -0.242 2.777 -0.256
H17 -0.595 1.882 -2.431
H18 0.916 0.955 -2.393
H19 -0.633 0.134 -2.682